## Electron affinities of radicals, calculated (isolated molecules, 298.15 K, ±1.8 kJ/mol)

radical: anion; electron affinity (kJ/mol)
[NH]C(CCl)CCl: [NH-]C(CCl)CCl; 160
[NH]C(CF)CC=O: [NH-]C(CF)CC=O; 151
NC([CH]C=O)CF: NC([CH-]C=O)CF; 221
[NH]C(CF)CF: [NH-]C(CF)CF; 134
NC([CH]C(=O)O)CO: NC([CH-]C(=O)O)CO; 215
NC(CO)CC([O])=O: NC(CO)CC(=O)[O-]; 375
[NH]C(CO)CF: [NH-]C(CO)CF; 166
NC(C[O])CF: NC(C[O-])CF; 222
NC(C[S])CC1CC1: NC(C[S-])CC1CC1; 219
[NH]C(CS)CC=O: [NH-]C(CS)CC=O; 149
NC(C[S])CC=O: NC(C[S-])CC=O; 240
NC([CH]C=O)CS: NC([CH-]C=O)CS; 222